# Calculated bond lengths and angles of N[C@@H]1N[C@H]1Oc1ccccc1 (gas phase, atoms numbered as in the SMILES, hydrogens last)

bond: length (Å)
N1-C2: 1.421
C2-N3: 1.489
N3-C4: 1.465
C4-O5: 1.389
O5-C6: 1.373
C6:C7: 1.391
C7:C8: 1.394
C8:C9: 1.387
C9:C10: 1.393
C10:C11: 1.386
C4-C2: 1.458
C11:C6: 1.393

angle: value (degrees)
N1-C2-N3: 119.5
N1-C2-C4: 121.6
N3-C2-C4: 59.6
C2-N3-C4: 59.1
N3-C4-O5: 119.3
N3-C4-C2: 61.3
O5-C4-C2: 116.5
C4-O5-C6: 115.7
O5-C6-C7: 123.4
O5-C6-C11: 115.9
C7-C6-C11: 120.7
C6-C7-C8: 119.0
C7-C8-C9: 120.9
C8-C9-C10: 119.4